Conformers of CC/C(O)=C\F, calculated (isolated molecules, atoms numbered as in the SMILES, hydrogens last, from a machine-learned potential, ±0.1 kcal/mol)

{"conformer": "1", "shape": "C1-C2-C3-O4 -66°; C2-C3-O4-H12 177°", "energy_above_the_lowest_kcal_per_mol": 0.00}
{"conformer": "2", "shape": "C1-C2-C3-O4 -65°; C2-C3-O4-H12 -31°", "energy_above_the_lowest_kcal_per_mol": 0.84}
{"conformer": "3", "shape": "C1-C2-C3-O4 180°; C2-C3-O4-H12 179°", "energy_above_the_lowest_kcal_per_mol": 2.06}
{"conformer": "4", "shape": "C1-C2-C3-O4 179°; C2-C3-O4-H12 2°", "energy_above_the_lowest_kcal_per_mol": 2.80}